# Conformers of O[SiH2]CB(O)O, computed (isolated molecules, atoms numbered as in the SMILES, hydrogens last, ±0.1 kcal/mol)

{"conformer": "1", "shape": "H7-O1-Si2-C3 -179°; O1-Si2-C3-B4 51°; Si2-C3-B4-O5 136°; C3-B4-O5-H12 180°; C3-B4-O6-H13 6°; hydrogen bond O6-H···O1 2.03 Å", "relative_energy_kcal_per_mol": 0.00}
{"conformer": "2", "shape": "H7-O1-Si2-C3 174°; O1-Si2-C3-B4 176°; Si2-C3-B4-O5 106°; C3-B4-O5-H12 -178°; C3-B4-O6-H13 1°", "relative_energy_kcal_per_mol": 2.61}
{"conformer": "3", "shape": "H7-O1-Si2-C3 179°; O1-Si2-C3-B4 44°; Si2-C3-B4-O5 70°; C3-B4-O5-H12 -179°; C3-B4-O6-H13 177°", "relative_energy_kcal_per_mol": 5.15}
{"conformer": "4", "shape": "H7-O1-Si2-C3 -66°; O1-Si2-C3-B4 -179°; Si2-C3-B4-O5 -92°; C3-B4-O5-H12 178°; C3-B4-O6-H13 -179°", "relative_energy_kcal_per_mol": 5.42}

13
O[SiH2]CB(O)O conformer 1, 0.00 kcal/mol
O -1.4418 -0.6568 1.2158
Si -1.3836 -0.4681 -0.4323
C -0.0199 0.7481 -0.6874
B 1.3256 0.3674 0.0422
O 2.5029 0.5109 -0.6292
O 1.3695 -0.0917 1.3259
H -2.0758 -1.2698 1.5848
H -1.1044 -1.7689 -1.0758
H -2.6885 0.0128 -0.9297
H -0.3757 1.6960 -0.2693
H 0.1540 0.9162 -1.7508
H 3.2472 0.2494 -0.0823
H 0.4906 -0.2455 1.6880

13
O[SiH2]CB(O)O conformer 2, 2.61 kcal/mol
O 0.4505 1.5513 2.2402
Si 0.4356 1.1553 0.6454
C -0.1164 -0.6065 0.5252
B -0.2757 -1.1016 -0.9535
O 0.6475 -1.9535 -1.4772
O -1.2928 -0.6947 -1.7775
H 0.8021 2.4039 2.4916
H -0.5144 2.0211 -0.0935
H 1.7724 1.3476 0.0459
H -1.0730 -0.6620 1.0529
H 0.5990 -1.2301 1.0618
H 0.4566 -2.1592 -2.3951
H -1.8913 -0.0717 -1.3661

13
O[SiH2]CB(O)O conformer 3, 5.15 kcal/mol
O -1.8448 -0.8189 0.3177
Si -1.2407 -0.0429 -1.0041
C 0.1945 0.9638 -0.4064
B 1.0942 0.1562 0.5848
O 1.8355 -0.8790 0.0785
O 1.0920 0.5078 1.9053
H -2.6101 -1.3789 0.1992
H -0.8088 -1.0222 -2.0232
H -2.2809 0.8123 -1.6166
H -0.1751 1.8749 0.0627
H 0.7682 1.2388 -1.2952
H 2.3552 -1.3609 0.7220
H 1.6209 -0.0511 2.4754

13
O[SiH2]CB(O)O conformer 4, 5.42 kcal/mol
O 0.4850 1.4100 2.5371
Si -0.2772 0.9670 1.1483
C 0.7088 -0.2703 0.1690
B 0.0174 -0.6785 -1.1694
O -0.7979 -1.7785 -1.1708
O 0.2301 0.1028 -2.2733
H 0.6001 0.7452 3.2141
H -1.6057 0.3912 1.4522
H -0.4400 2.2185 0.3929
H 1.6809 0.1862 -0.0261
H 0.8526 -1.1505 0.7990
H -1.2227 -1.9701 -2.0075
H -0.2314 -0.1730 -3.0655